Bonds broken and formed (computed, isolated molecules, 298.15 K, bond dissociation enthalpies in kJ/mol, ±3 kJ/mol):

COC(=O)c1oc(SC)cc1C(N)=O + ClCl (chlorine) -> COC(=O)c1oc(SC)c(Cl)c1C(N)=O + Cl (hydrogen chloride): ΔH -90.1 kJ/mol
  broken: C-H in COC(=O)c1oc(SC)cc1C(N)=O 512.2, Cl-Cl in ClCl (chlorine) 242.0
  formed: C-Cl in COC(=O)c1oc(SC)c(Cl)c1C(N)=O 413.2, H-Cl in Cl (hydrogen chloride) 431.1